**Conformers, calculated (gas phase, atoms numbered as in the SMILES, hydrogens last, from a machine-learned potential, ±0.4 kJ/mol)**

[N-]=[N+]=N/C=C/CC(=O)O:

conformer,shape,relative energy (kJ/mol)
1,N2-N3-C4-C5 -179°; C4-C5-C6-C7 -127°; C5-C6-C7-O8 -8°; C6-C7-O9-H14 179°,0.0
2,N2-N3-C4-C5 180°; C4-C5-C6-C7 -115°; C5-C6-C7-O8 116°; C6-C7-O9-H14 178°,1.0

[N-]=[N+]=N/C=C\CC(=O)O:

conformer,shape,relative energy (kJ/mol)
1,N2-N3-C4-C5 -180°; C4-C5-C6-C7 -143°; C5-C6-C7-O8 -7°; C6-C7-O9-H14 179°,0.0
2,N2-N3-C4-C5 -178°; C4-C5-C6-C7 121°; C5-C6-C7-O8 -129°; C6-C7-O9-H14 179°,3.6

C=CC[C@H](C=C)OC/C=C/CC#N:

conformer,shape,relative energy (kJ/mol)
1,C1-C2-C3-C4 121°; C2-C3-C4-C5 -64°; C3-C4-C5-C6 122°; C3-C4-O7-C8 -168°; C4-O7-C8-C9 -180°,0.0
2,C1-C2-C3-C4 -121°; C2-C3-C4-C5 -173°; C3-C4-C5-C6 118°; C3-C4-O7-C8 -169°; C4-O7-C8-C9 68°,2.8
3,C1-C2-C3-C4 -117°; C2-C3-C4-C5 -64°; C3-C4-C5-C6 118°; C3-C4-O7-C8 -169°; C4-O7-C8-C9 -178°,3.2
4,C1-C2-C3-C4 -120°; C2-C3-C4-C5 62°; C3-C4-C5-C6 121°; C3-C4-O7-C8 -164°; C4-O7-C8-C9 83°,3.8
5,C1-C2-C3-C4 -120°; C2-C3-C4-C5 62°; C3-C4-C5-C6 121°; C3-C4-O7-C8 -167°; C4-O7-C8-C9 -179°,6.1